Computed proton affinities (isolated molecules, 298.15 K, from a machine-learned potential, ±2 kJ/mol):

COC(CO)(OC)C1CC1

| ion formed | atom | proton affinity (kJ/mol) |
| --- | --- | --- |
| COC(CO)([OH+]C)C1CC1 | O | 866.7 |
| COC(C[OH2+])(OC)C1CC1 | O | 829.4 |

C#Cc1ccncc1-c1ccccc1

| ion formed | atom | proton affinity (kJ/mol) |
| --- | --- | --- |
| C#Cc1cc[nH+]cc1-c1ccccc1 | N | 946.0 |

COCC(CC1CC1)N=O

| ion formed | atom | proton affinity (kJ/mol) |
| --- | --- | --- |
| C[OH+]CC(CC1CC1)N=O | O | 830.1 |

NC(=O)C1CCCC(Cl)C1

| ion formed | atom | proton affinity (kJ/mol) |
| --- | --- | --- |
| NC(=[OH+])C1CCCC(Cl)C1 | O | 886.9 |

O=C(O)c1cc(Br)cc(C2CC2)n1

| ion formed | atom | proton affinity (kJ/mol) |
| --- | --- | --- |
| O=C(O)c1cc(Br)cc(C2CC2)[nH+]1 | N | 926.6 |
| OC(=[OH+])c1cc(Br)cc(C2CC2)n1 | O | 846.4 |

OCc1cc2ccc(C(F)(F)F)cc2o1

| ion formed | atom | proton affinity (kJ/mol) |
| --- | --- | --- |
| [OH2+]Cc1cc2ccc(C(F)(F)F)cc2o1 | O | 771.6 |